Effects of one substituent (calculated, isolated molecules)

Length of the C-S bond:

substituent: molecule; length of the C-S bond (Å)
hydroxy: OCS; 1.811
hydroxymethyl: OCCS; 1.815
4-cyanophenyl: N#Cc1ccc(CS)cc1; 1.820
acetamido: CC(=O)NCS; 1.821
methoxy: COCS; 1.821

Length of the C=O bond:

substituent: molecule; length of the C=O bond (Å)
acetoxy: CC(=O)OCOC(=O)C(N)N; 1.198
fluoro: NC(N)C(=O)OCF; 1.199
methoxy: COCOC(=O)C(N)N; 1.199
methyl: CCOC(=O)C(N)N; 1.203
dimethylamino: CN(C)COC(=O)C(N)N; 1.207

Length of the O-O bond:

substituent: molecule; length of the O-O bond (Å)
nitro: O=[N+]([O-])COO; 1.446
vinyl: C=CCOO; 1.446
carboxy: O=C(O)COO; 1.446
4-chlorophenyl: OOCc1ccc(Cl)cc1; 1.447
dihydroxyboryl: OOCB(O)O; 1.460